Computed enthalpies of isomers (gas phase, 298.15 K):

**C9H13N (±1.9 kJ/mol)**

isomer: relative enthalpy (kJ/mol)
C#CN1CC[C@@H]2CCC[C@@H]21: 200
N#C[C@@H]1C[C@H]2CCCC[C@H]21: 72
c1[nH]cc2c1CCCCC2: 6
C[C@@H]1CCCc2c[nH]cc21: 0

**C5H10N2OS (±1.7 kJ/mol)**

CSCC(=O)/N=C/CN: 52
CC(=O)NCC(=S)CN: 11
C=C(C)NC(=O)NSC: 0

**C15H20N4O2 (±1.3 kJ/mol)**

C=COCc1cccc(/N=C\N2CNC[C@@H]2/C=N\OC)c1: 18
C=COCc1cccc(/N=C\N2CNC[C@@H]2/C=N/OC)c1: 11
C=COCc1cccc(/N=C/N2CNC[C@@H]2/C=N\OC)c1: 1
C=COCc1cccc(/N=C/N2CNC[C@@H]2/C=N/OC)c1: 0

**C13H15NO (±1 kJ/mol)**

C=CC/C=C\[C@@H](C=O)c1ccc(N)cc1: 1
C=CC/C=C/[C@@H](C=O)c1ccc(N)cc1: 0

**C7H15N3S (±0.9 kJ/mol)**

N[C@@H]1CCS[C@@H](CN2CC2)N1: 9
N[C@@H]1CCS[C@H](CN2CC2)N1: 0

**C6H9NO4S (±0.9 kJ/mol)**

COC(=O)CC(=O)/N=C/[S@@](C)=O: 5
COC(=O)CC(=O)/N=C\[S@@](C)=O: 0